## Computed vibrations (gas phase, harmonic)

### CP(C)c1cc(-c2ccc(F)cc2)on1, C11H11FNOP

Vibrational wavenumbers, cm⁻¹: 20, 31, 62, 74, 120, 160, 184, 199, 203, 246, 264, 308, 339, 391, 409, 417, 460, 483, 521, 626, 642, 662, 689, 693, 733, 735, 797, 829, 831, 833, 858, 890, 912, 927, 962, 965, 970, 982, 991, 1034, 1070, 1115, 1167, 1179, 1271, 1297, 1317, 1319, 1330, 1334, 1388, 1450, 1455, 1463, 1465, 1476, 1478, 1545, 1621, 1646, 1666, 3033, 3041, 3125, 3129, 3130, 3145, 3197, 3209, 3220, 3223, 3271
Zero-point energy: 123.3 kcal/mol
Entropy at 298.15 K (vibrations below 60 cm^-1 counted as 60): 502.2 J/(mol K)
Rotational constants (GHz): 1.983, 0.203, 0.188

### CP(C)c1cc(-c2cccs2)no1, C9H10NOPS

Vibrational wavenumbers, cm⁻¹: 24, 31, 83, 84, 129, 165, 194, 197, 230, 263, 273, 361, 367, 438, 485, 505, 580, 653, 661, 689, 703, 716, 727, 764, 821, 837, 846, 868, 896, 917, 919, 929, 951, 975, 988, 1041, 1078, 1100, 1120, 1239, 1260, 1318, 1333, 1376, 1426, 1465, 1465, 1471, 1477, 1484, 1501, 1569, 1620, 3037, 3039, 3128, 3128, 3136, 3136, 3212, 3228, 3254, 3275
Zero-point energy: 107.5 kcal/mol
Entropy at 298.15 K (vibrations below 60 cm^-1 counted as 60): 479.3 J/(mol K)
Rotational constants (GHz): 2.127, 0.266, 0.252

### CP(C)c1cc(C(F)F)no1, C6H8F2NOP

Vibrational wavenumbers, cm⁻¹: 25, 47, 86, 115, 146, 171, 196, 208, 260, 294, 359, 367, 464, 465, 599, 664, 689, 727, 730, 798, 832, 841, 897, 921, 958, 975, 986, 1009, 1094, 1104, 1144, 1222, 1319, 1334, 1381, 1382, 1465, 1471, 1474, 1479, 1484, 1504, 1611, 3038, 3040, 3130, 3130, 3130, 3138, 3138, 3285
Zero-point energy: 86.2 kcal/mol
Entropy at 298.15 K (vibrations below 60 cm^-1 counted as 60): 450.9 J/(mol K)
Rotational constants (GHz): 2.417, 0.436, 0.431